Conformers of COC(=O)[C@@H]1OCC[C@H](O)[C@@]1(C=O)S[C@@H](C)Oc1ncccn1 (computed, gas phase, atoms numbered as in the SMILES, hydrogens last, machine-learned potential, ±0.4 kJ/mol)

conformer  shape                                                                                                                                                                                                               relative energy (kJ/mol)
1          C1-O2-C3-O4 0°; O2-C3-C5-O6 53°; C8-C9-O10-H33 -63°; C9-C11-C12-O13 11°; C9-C11-S14-C15 -77°; C3 on C5 equatorial; O10 on C9 equatorial; C12 on C11 axial; S14 on C11 equatorial; hydrogen bond O10-H···O13 2.04 Å  0.0
2          C1-O2-C3-O4 2°; O2-C3-C5-O6 -117°; C8-C9-O10-H33 -65°; C9-C11-C12-O13 8°; C9-C11-S14-C15 37°; C3 on C5 equatorial; O10 on C9 equatorial; C12 on C11 axial; S14 on C11 equatorial; hydrogen bond O10-H···O13 2.01 Å  3.6
3          C1-O2-C3-O4 2°; O2-C3-C5-O6 -124°; C8-C9-O10-H33 -179°; C9-C11-C12-O13 104°; C9-C11-S14-C15 79°; C3 on C5 equatorial; O10 on C9 equatorial; C12 on C11 axial; S14 on C11 equatorial                                 7.1
4          C1-O2-C3-O4 0°; O2-C3-C5-O6 46°; C8-C9-O10-H33 -63°; C9-C11-C12-O13 7°; C9-C11-S14-C15 84°; C3 on C5 equatorial; O10 on C9 equatorial; C12 on C11 axial; S14 on C11 equatorial; hydrogen bond O10-H···O13 2.04 Å    11.7
5          C1-O2-C3-O4 1°; O2-C3-C5-O6 57°; C8-C9-O10-H33 -173°; C9-C11-C12-O13 110°; C9-C11-S14-C15 -168°; C3 on C5 equatorial; O10 on C9 equatorial; C12 on C11 axial; S14 on C11 equatorial                                 13.9